Computed conformers (gas phase, atoms numbered as in the SMILES, hydrogens last, ±0.1 kcal/mol)

C#CN(C(=O)c1cc(C=O)ns1)c1cc2nnccc2cn1:

conformer: shape, energy above the lowest (kcal/mol)
- 1: C2-N3-C4-O5 177°; N3-C4-C6-C7 179°; C7-C8-C9-O10 0°; C2-N3-C13-C14 144°, 0.00
- 2: C2-N3-C4-O5 167°; N3-C4-C6-C7 -23°; C7-C8-C9-O10 1°; C2-N3-C13-C14 145°, 0.25
- 3: C2-N3-C4-O5 -16°; N3-C4-C6-C7 -31°; C7-C8-C9-O10 2°; C2-N3-C13-C14 -42°, 0.56
- 4: C2-N3-C4-O5 166°; N3-C4-C6-C7 -30°; C7-C8-C9-O10 0°; C2-N3-C13-C14 -170°, 1.13
- 5: C2-N3-C4-O5 -14°; N3-C4-C6-C7 151°; C7-C8-C9-O10 -2°; C2-N3-C13-C14 -43°, 1.38

Cc1cccc2cnc(C(F)F)c(O)c12:

- 1: N8-C9-C10-F11 -138°; C9-C13-O14-H24 -10°, 0.00
- 2: N8-C9-C10-F11 59°; C9-C13-O14-H24 -179°, 5.59